## Geometry (computed, isolated molecules, Å, at the energy minimum)

21
C5H13NOSi
H -1.1196 -1.4478 0.3779
H 1.4313 -1.4630 1.9309
C 1.5386 0.7123 0.2113
N 0.1226 1.0067 0.4040
C -0.3066 1.2633 1.6591
H -1.8404 -2.2061 -1.0366
H 2.1148 1.3845 0.8492
H -1.7101 1.4935 -0.3913
H -1.3776 1.5095 1.7024
Si 2.0221 -1.0640 0.6443
H -1.5959 -0.0681 -2.3216
H 3.4949 -1.1492 0.7038
C -0.7591 1.0893 -0.7430
C -0.9965 -0.2514 -1.4279
H 1.7946 0.9347 -0.8258
H -0.3417 1.8053 -1.4554
H -0.0431 -0.6568 -1.7728
H -2.6766 -0.8847 -0.2214
H 1.5405 -1.9838 -0.4080
O 0.4050 1.2314 2.6469
C -1.6971 -1.2555 -0.5260

Structure: CCCN(C=O)C[SiH3]